# Acidities, computed (gas phase, 298.15 K, ±0.5 kcal/mol)

## CC(=O)NCC(=O)O

ion formed: atom, deprotonation enthalpy (kcal/mol)
- CC(=O)NCC(=O)[O-]: O, 332.0
- CC(=O)[N-]CC(=O)O: N, 339.1
- CC(=O)N[CH-]C(=O)O: C, 357.3

## NCc1cnc(CN)o1

- [NH-]Cc1cnc(CN)o1: N, 386.9
- [NH-]Cc1ncc(CN)o1: N, 387.5